## Vibrations, calculated (gas phase, harmonic)

### NCn1ncc2cncnc21, C6H7N5

Vibrational wavenumbers, cm⁻¹: 33, 88, 216, 222, 230, 367, 408, 433, 494, 565, 608, 628, 663, 740, 791, 803, 859, 868, 895, 935, 948, 1006, 1068, 1120, 1144, 1181, 1229, 1270, 1283, 1334, 1354, 1391, 1403, 1420, 1448, 1481, 1496, 1529, 1611, 1638, 1672, 3100, 3161, 3175, 3198, 3257, 3521, 3611
Zero-point energy: 3.837 eV
Entropy at 298.15 K (vibrations below 60 cm^-1 counted as 60): 384.2 J/(mol K)
Rotational constants (GHz): 2.292, 0.955, 0.714

### NCn1nccc1CO, C5H9N3O

Vibrational wavenumbers, cm⁻¹: 79, 118, 158, 199, 260, 292, 370, 416, 497, 634, 665, 696, 744, 758, 808, 892, 901, 938, 985, 1006, 1053, 1059, 1074, 1150, 1205, 1235, 1257, 1312, 1348, 1376, 1381, 1442, 1449, 1492, 1505, 1514, 1524, 1592, 1650, 2992, 3064, 3115, 3117, 3252, 3270, 3498, 3588, 3623
Zero-point energy: 4.126 eV
Entropy at 298.15 K (vibrations below 60 cm^-1 counted as 60): 375.0 J/(mol K)
Rotational constants (GHz): 2.310, 1.670, 1.081

### NCn1ncnc1C(=O)O, C4H6N4O2

Vibrational wavenumbers, cm⁻¹: 79, 94, 157, 186, 194, 299, 396, 423, 475, 544, 654, 678, 691, 711, 757, 804, 837, 904, 907, 991, 1097, 1167, 1187, 1203, 1274, 1307, 1321, 1372, 1387, 1418, 1434, 1487, 1530, 1548, 1665, 1830, 3110, 3173, 3279, 3532, 3630, 3671
Zero-point energy: 3.310 eV
Entropy at 298.15 K (vibrations below 60 cm^-1 counted as 60): 384.7 J/(mol K)
Rotational constants (GHz): 1.742, 1.509, 0.851